A distorted molecule: calculated positions (bohr) and forces (hartree/bohr, ±0.00018); atoms in the order of the SMILES, hydrogens last

**OCCNC(=S)NCO**

Energy above the relaxed shape: 0.1898 hartree

atom  x (bohr)  y (bohr)  z (bohr)  Fx (hartree/bohr)  Fy (hartree/bohr)  Fz (hartree/bohr)
O1    -2.889    3.972     -4.101    0.0075             -0.0235            0.0067
C2    -0.126    3.514     -4.186    -0.0567            0.0206             -0.0639
C3    0.674     0.991     -3.323    0.0959             0.0533             0.0393
N4    0.030     0.987     -0.700    0.0110             -0.0224            0.0238
C5    0.435     -1.063    0.870     0.0051             0.0574             -0.0392
S6    2.436     -3.045    0.089     0.0781             -0.0903            -0.0250
N7    -0.728    -1.010    2.961     0.0445             -0.1895            0.0444
C8    -0.259    -3.142    5.371     0.2090             -0.0102            -0.2669
O9    2.209     -2.317    6.060     -0.0197            -0.0260            0.0197
H10   -3.533    2.825     -5.361    -0.0054            0.0051             0.0030
H11   0.514     4.723     -2.862    0.0257             0.0468             0.0395
H12   0.160     4.363     -6.108    0.0248             -0.0253            0.0142
H13   0.004     -0.471    -4.379    -0.0104            -0.0479            -0.0281
H14   3.107     1.180     -3.085    -0.0694            -0.0166            -0.0239
H15   -1.662    1.350     -0.201    -0.0624            0.0386             -0.0091
H16   -1.634    0.123     3.693     -0.1150            0.1627             0.0718
H17   -0.168    -5.016    4.049     -0.0068            0.0418             0.0434
H18   -1.406    -3.022    6.631     -0.1419            0.0226             0.1487
H19   3.417     -2.951    4.816     -0.0140            0.0029             0.0015